**Bond dissociation enthalpies (calculated, isolated molecules, 298.15 K, from a machine-learned potential, ±2 kJ/mol)**

**O=C(CF)NCF**

bond: radicals formed | bond dissociation enthalpy (kJ/mol)
C-C: O=[C]NCF + [CH2]F | 374
C-F: [CH2]C(=O)NCF + [F] | 452
C-N: O=[C]CF + [NH]CF | 413
C-N: [NH]C(=O)CF + [CH2]F | 438
C-F: [CH2]NC(=O)CF + [F] | 455
C-H: O=C([CH]F)NCF + [H] | 398
N-H: O=C(CF)[N]CF + [H] | 475
C-H: O=C(CF)N[CH]F + [H] | 414

**O=C(CF)NC[N+](=O)[O-]**

C-C: O=[C]NC[N+](=O)[O-] + [CH2]F | 381
C-F: [CH2]C(=O)NC[N+](=O)[O-] + [F] | 450
C-N: O=[C]CF + [NH]C[N+](=O)[O-] | 413
C-N: [NH]C(=O)CF + [CH2][N+](=O)[O-] | 419
C-H: O=C([CH]F)NC[N+](=O)[O-] + [H] | 398
N-H: O=C(CF)[N]C[N+](=O)[O-] + [H] | 477
C-H: O=C(CF)N[CH][N+](=O)[O-] + [H] | 373
C-N: [CH2]NC(=O)CF + O=[N+][O-] | 228

**O=C(CF)NCc1ccccc1**

C-C: O=[C]NCc1ccccc1 + [CH2]F | 374
C-F: [CH2]C(=O)NCc1ccccc1 + [F] | 455
C-N: O=[C]CF + [NH]Cc1ccccc1 | 422
C-N: [NH]C(=O)CF + [CH2]c1ccccc1 | 368
C-C: [CH2]NC(=O)CF + [c]1ccccc1 | 402
C-H: O=C([CH]F)NCc1ccccc1 + [H] | 400
N-H: O=C(CF)[N]Cc1ccccc1 + [H] | 466
C-H: O=C(CF)N[CH]c1ccccc1 + [H] | 346
C-H: O=C(CF)NCc1[c]cccc1 + [H] | 471
C-H: O=C(CF)NCc1c[c]ccc1 + [H] | 471
C-H: O=C(CF)NCc1cc[c]cc1 + [H] | 472

**O=C(CN[N+](=O)[O-])NCBr**

C-C: O=[C]NCBr + [CH2]N[N+](=O)[O-] | 341
C-N: [CH2]C(=O)NCBr + [NH][N+](=O)[O-] | 356
C-N: O=[C]CN[N+](=O)[O-] + [NH]CBr | 406
C-N: [NH]C(=O)CN[N+](=O)[O-] + [CH2]Br | 400
C-Br: [CH2]NC(=O)CN[N+](=O)[O-] + [Br] | 264
C-H: O=C([CH]N[N+](=O)[O-])NCBr + [H] | 356
N-H: O=C(C[N][N+](=O)[O-])NCBr + [H] | 427
N-H: O=C(CN[N+](=O)[O-])[N]CBr + [H] | 452
C-H: O=C(CN[N+](=O)[O-])N[CH]Br + [H] | 401
N-N: [NH]CC(=O)NCBr + O=[N+][O-] | 194